**Conformers, calculated (isolated molecules, atoms numbered as in the SMILES, hydrogens last, machine-learned potential, ±0.1 kcal/mol)**

CN[C@@H]1CCNC[C@@H]([C@H](O)[C@H]2CCNc3cnccc3C2)CC1:

conformer: shape | relative energy (kcal/mol)
1: C1-N2-C3-C4 -161°; C7-C8-C9-O10 36°; C8-C9-O10-H38 36°; C8-C9-C11-C12 60°; hydrogen bond O10-H···N6 2.19 Å | 0.00
2: C1-N2-C3-C4 -68°; C7-C8-C9-O10 -63°; C8-C9-O10-H38 59°; C8-C9-C11-C12 58° | 0.74
3: C1-N2-C3-C4 -69°; C7-C8-C9-O10 37°; C8-C9-O10-H38 36°; C8-C9-C11-C12 -68°; hydrogen bond O10-H···N6 2.19 Å | 1.74
4: C1-N2-C3-C4 72°; C7-C8-C9-O10 -50°; C8-C9-O10-H38 173°; C8-C9-C11-C12 60° | 2.05
5: C1-N2-C3-C4 -165°; C7-C8-C9-O10 -64°; C8-C9-O10-H38 165°; C8-C9-C11-C12 59° | 2.16

CN[C@@H]1CCNC[C@@H](/C=N/c2ccc3nccnc3c2)C1:

1: C1-N2-C3-C4 -67°; C7-C8-C9-N10 -131°; C9-N10-C11-C12 131° | 0.00
2: C1-N2-C3-C4 -168°; C7-C8-C9-N10 122°; C9-N10-C11-C12 134° | 0.51
3: C1-N2-C3-C4 -158°; C7-C8-C9-N10 121°; C9-N10-C11-C12 133° | 0.61
4: C1-N2-C3-C4 -76°; C7-C8-C9-N10 122°; C9-N10-C11-C12 133° | 0.63
5: C1-N2-C3-C4 -64°; C7-C8-C9-N10 124°; C9-N10-C11-C12 91° | 1.73

CN[C@@H]1CCNC[C@@H](/C=N\c2ccc3nccnc3c2)C1:

1: C1-N2-C3-C4 -66°; C7-C8-C9-N10 -119°; C9-N10-C11-C12 107°; hydrogen bond N2-H···N6 2.29 Å | 0.00
2: C1-N2-C3-C4 -154°; C7-C8-C9-N10 -150°; C9-N10-C11-C12 -110° | 0.00
3: C1-N2-C3-C4 -162°; C7-C8-C9-N10 -110°; C9-N10-C11-C12 101° | 0.23
4: C1-N2-C3-C4 -72°; C7-C8-C9-N10 -108°; C9-N10-C11-C12 97° | 0.54
5: C1-N2-C3-C4 -79°; C7-C8-C9-N10 -157°; C9-N10-C11-C12 86° | 0.72